Bonds broken and formed (computed, gas phase, 298.15 K, bond dissociation enthalpies in kcal/mol, from a machine-learned potential, ±0.5 kcal/mol):

COCC(=O)N(C)C + OO → CN(C)C(=O)O + COCO: ΔH -75.0 kcal/mol
  broken: C-C in COCC(=O)N(C)C 80.1, O-O in OO 50.1
  formed: C-O in CN(C)C(=O)O 107.5, C-O in COCO 97.7

CSc1cscc1SC + ClCl → CSc1cscc1SCCl + Cl: ΔH -27.8 kcal/mol
  broken: C-H in CSc1cscc1SC 95.6, Cl-Cl in ClCl 57.8
  formed: C-Cl in CSc1cscc1SCCl 78.2, H-Cl in Cl 103.0